## Electron affinities of radicals (computed, isolated molecules, 298.15 K, from a machine-learned potential, ±0.02 eV)

radical,anion,electron affinity (eV)
[CH2]C(=O)OCCS(C)=O,[CH2-]C(=O)OCCS(C)=O,2.249
[CH2]S(=O)CCOC(C)=O,[CH2-]S(=O)CCOC(C)=O,1.932
FN1CC[N]CC1,FN1CC[N-]CC1,1.227